Reaction thermochemistry (computed, isolated molecules, 298.15 K, ±0.4 to 1 kcal/mol)

| reaction | type | ΔH (kcal/mol) | ΔG (kcal/mol) |
| --- | --- | --- | --- |
| O=Cc1cnccc1Cc1ccccc1 + NO = ON=Cc1cnccc1Cc1ccccc1 + O | oxime formation | -12.7 | -11.3 |
| O=Cc1cnccc1Cc1ccccc1 + O[N+](=O)[O-] = O=Cc1cnc([N+](=O)[O-])cc1Cc1ccccc1 + O | nitration of the aromatic ring with nitric acid | -27.3 | -25.8 |
| O=Cc1cnccc1Cc1ccccc1 + CN = CN=Cc1cnccc1Cc1ccccc1 + O | imine formation with methylamine | -5.3 | -3.9 |
| O=Cc1cnccc1Cc1ccccc1 + O = OC(O)c1cnccc1Cc1ccccc1 | hydration of the carbonyl group | -4.0 | 7.6 |
| O=Cc1cnccc1Cc1ccccc1 + OO = O=C(O)c1cnccc1Cc1ccccc1 + O | oxidation of the C(=O)-H group with hydrogen peroxide | -86.3 | -84.8 |
| O=Cc1cnccc1Cc1ccccc1 + ClCl = O=Cc1c(Cc2ccccc2)ccnc1Cl + Cl | chlorination of the aromatic ring | -28.1 | -27.6 |
| O=Cc1cnccc1Cc1ccccc1 + C = C=O + Cc1cnccc1Cc1ccccc1 | exchange of groups with methane | 10.5 | 9.0 |
| O=Cc1cnccc1Cc1ccccc1 + O[N+](=O)[O-] = O=Cc1cnccc1Cc1ccc([N+](=O)[O-])cc1 + O | nitration of the aromatic ring with nitric acid | -30.5 | -28.6 |
| O=CCl + OO = O=C(O)Cl + O | oxidation of the C(=O)-H group with hydrogen peroxide | -80.6 | -79.2 |
| O=CCl + O = O=CO + Cl | hydrolysis of the acyl chloride | -10.6 | -9.7 |
| C=CN(C)CN(C)C + Cl = CC(Cl)N(C)CN(C)C | addition of hydrogen chloride to the C=C bond | -16.8 | -6.2 |
| C=CN(C)CN(C)C + ClCl = C=CN(CCl)CN(C)C + Cl | chlorination of a saturated carbon | -32.5 | -31.9 |
| C=CN(C)CN(C)C + BrBr = CN(C)CN(C)C(Br)CBr | addition of bromine to the C=C bond | -30.6 | -19.4 |
| C=CN(C)CN(C)C + O = CN(C)CN(C)CCO | addition of water to the C=C bond | -4.0 | 7.2 |
| C=CN(C)CN(C)C + ClCl = C=CN(C)C(Cl)N(C)C + Cl | chlorination of a saturated carbon | -33.0 | -32.3 |
| C=CN(C)CN(C)C + O = CC(O)N(C)CN(C)C | addition of water to the C=C bond | -11.4 | 0.6 |
| C=CN(C)CN(C)C + Cl = CN(C)CN(C)CCCl | addition of hydrogen chloride to the C=C bond | -8.1 | 2.6 |
| C=CN(C)CN(C)C + [H][H] = CCN(C)CN(C)C | hydrogenation of the C=C bond | -24.0 | -15.6 |
| CN(C)CSCc1ccco1 + ClCl = CN(C)CSCc1occc1Cl + Cl | chlorination of the aromatic ring | -27.0 | -26.1 |
| CN(C)CSCc1ccco1 + O[N+](=O)[O-] = CN(C)CSCc1cc([N+](=O)[O-])co1 + O | nitration of the aromatic ring with nitric acid | -26.4 | -24.9 |
| CN(C)CSCc1ccco1 + ClCl = CN(C)CSC(Cl)c1ccco1 + Cl | chlorination of a saturated carbon | -26.5 | -26.1 |
| CN(C)CSCc1ccco1 + C = CSCN(C)C + Cc1ccco1 | exchange of groups with methane | 3.6 | 0.8 |
| CN(C)CSCc1ccco1 + ClCl = CN(C)C(Cl)SCc1ccco1 + Cl | chlorination of a saturated carbon | -32.5 | -32.1 |
| CN(C)CSCc1ccco1 + ClCl = CN(C)CSCc1ccc(Cl)o1 + Cl | chlorination of the aromatic ring | -26.0 | -25.4 |
| CN(C)CSCc1ccco1 + O[N+](=O)[O-] = CN(C)CSCc1occc1[N+](=O)[O-] + O | nitration of the aromatic ring with nitric acid | -29.4 | -27.0 |
| CN(C)CSCc1ccco1 + OO = CN(C)CS(=O)Cc1ccco1 + O | oxidation of the sulfur atom with hydrogen peroxide | -50.4 | -49.1 |
| C#CCC(O)C(C)O = C#CCC(O)C(C)=O + [H][H] | loss of hydrogen from the alcohol | 15.6 | 6.4 |
| C#CCC(O)C(C)O + C = C#CCC + CC(O)CO | exchange of groups with methane | 7.5 | 4.8 |
| C#CCC(O)C(C)O = C#CC=CC(C)O + O | loss of water | 11.5 | -0.4 |
| C#CCC(O)C(C)O + ClCl = C#CCC(O)(Cl)C(C)O + Cl | chlorination of a saturated carbon | -34.6 | -33.6 |
| C#CCC(O)C(C)O + [H][H] = C=CCC(O)C(C)O | hydrogenation of the C#C bond to C=C | -39.9 | -31.3 |
| C#CCC(O)C(C)O + C = C#CCC(C)O + CCO | exchange of groups with methane | 7.6 | 4.9 |
| C#CCC(O)C(C)O + ClCl = C#CC(Cl)C(O)C(C)O + Cl | chlorination of a saturated carbon | -25.3 | -24.9 |
| C#CCC(O)C(C)O = C#CCC(=O)C(C)O + [H][H] | loss of hydrogen from the alcohol | 17.2 | 8.0 |
| CC(=O)NCC(=O)C[SiH3] + C = CC + O=CNCC(=O)C[SiH3] | exchange of groups with methane | 8.9 | 8.7 |
| CC(=O)NCC(=O)C[SiH3] + CO = COC(O)(C[SiH3])CNC(C)=O | addition of methanol to the carbonyl group | -8.6 | 6.2 |
| CC(=O)NCC(=O)C[SiH3] + ClCl = CC(=O)NC(Cl)C(=O)C[SiH3] + Cl | chlorination of a saturated carbon | -26.1 | -25.2 |
| CC(=O)NCC(=O)C[SiH3] + [H][H] = CC(=O)NCC(O)C[SiH3] | hydrogenation of the C=O bond | -13.3 | -3.2 |
| CC(=O)NCC(=O)C[SiH3] + C = CC(=O)CNC(C)=O + C[SiH3] | exchange of groups with methane | 1.6 | -0.1 |
| CC(=O)NCC(=O)C[SiH3] + O = CC(=O)O + NCC(=O)C[SiH3] | hydrolysis of the C(=O)-N bond | 6.4 | 4.8 |
| CC(=O)NCC(=O)C[SiH3] + ClCl = CC(=O)NCC(=O)C([SiH3])Cl + Cl | chlorination of a saturated carbon | -24.0 | -23.2 |
| CC(=O)NCC(=O)C[SiH3] + C#N = CC(=O)NCC(O)(C#N)C[SiH3] | addition of hydrogen cyanide to the carbonyl group | -10.6 | 1.9 |
| NCC1CCCCC1CO = C=C1CCCCC1CN + O | loss of water | 9.8 | -2.2 |
| NCC1CCCCC1CO + ClCl = NCC1CCCCC1(Cl)CO + Cl | chlorination of a saturated carbon | -30.5 | -30.4 |
| NCC1CCCCC1CO + C = CC1CCCCC1CN + CO | exchange of groups with methane | 8.9 | 6.1 |
| NCC1CCCCC1CO + ClCl = NCC1CC(Cl)CCC1CO + Cl | chlorination of a saturated carbon | -32.3 | -31.8 |
| NCC1CCCCC1CO = NCC1CCCCC1C=O + [H][H] | loss of hydrogen from the alcohol | 18.7 | 9.5 |
| NCC1CCCCC1CO + C = CC1CCCCC1CO + CN | exchange of groups with methane | 7.5 | 4.6 |
| O=C(O)N[SiH3] + CO = COC(=O)N[SiH3] + O | esterification with methanol | -4.5 | -3.5 |
| O=C(O)N[SiH3] + CN = CNC(=O)N[SiH3] + O | condensation of the acid with methylamine | -4.5 | -4.0 |
| O=C(O)N[SiH3] + O = N[SiH3] + O=C(O)O | hydrolysis of the C(=O)-N bond | 6.9 | 6.0 |